Bond dissociation enthalpies, computed (isolated molecules, 298.15 K, ±2 kJ/mol)

C=Cc1ccc2ccc(NC(C)=O)nc2c1

bond	radicals formed	bond dissociation enthalpy (kJ/mol)
C-C	vinyl radical, [CH]=C + CC(=O)Nc1ccc2cc[c]cc2n1	487
C-H	C=Cc1[c]c2nc(NC(C)=O)ccc2cc1 + hydrogen atom, [H]	482
C-H	C=Cc1ccc2c[c]c(NC(C)=O)nc2c1 + hydrogen atom, [H]	477
C-H	C=Cc1c[c]c2ccc(NC(C)=O)nc2c1 + hydrogen atom, [H]	472
C-H	C=Cc1ccc2[c]cc(NC(C)=O)nc2c1 + hydrogen atom, [H]	472
C-H	C=Cc1[c]cc2ccc(NC(C)=O)nc2c1 + hydrogen atom, [H]	471
C-H	[CH]=Cc1ccc2ccc(NC(C)=O)nc2c1 + hydrogen atom, [H]	469
C-N	C=Cc1ccc2cc[c]nc2c1 + CC([NH])=O	461
N-H	C=Cc1ccc2ccc([N]C(C)=O)nc2c1 + hydrogen atom, [H]	437
C-H	C=[C]c1ccc2ccc(NC(C)=O)nc2c1 + hydrogen atom, [H]	430
C-H	[CH2]C(=O)Nc1ccc2ccc(C=C)cc2n1 + hydrogen atom, [H]	410
C-C	C=Cc1ccc2ccc(N[C]=O)nc2c1 + methyl radical, [CH3]	370
C-N	C=Cc1ccc2ccc([NH])nc2c1 + acetyl radical, C[C]=O	365

C=Cc1ccc2ccc(O)cc2n1

bond	radicals formed	bond dissociation enthalpy (kJ/mol)
C-H	C=Cc1ccc2ccc(O)[c]c2n1 + hydrogen atom, [H]	485
C-H	C=Cc1ccc2c[c]c(O)cc2n1 + hydrogen atom, [H]	479
C-H	C=Cc1ccc2[c]cc(O)cc2n1 + hydrogen atom, [H]	473
C-H	C=Cc1[c]cc2ccc(O)cc2n1 + hydrogen atom, [H]	470
C-H	C=Cc1c[c]c2ccc(O)cc2n1 + hydrogen atom, [H]	470
C-O	C=Cc1ccc2cc[c]cc2n1 + hydroxyl radical, [OH]	470
C-C	vinyl radical, [CH]=C + Oc1ccc2cc[c]nc2c1	466
C-H	[CH]=Cc1ccc2ccc(O)cc2n1 + hydrogen atom, [H]	463
C-H	C=[C]c1ccc2ccc(O)cc2n1 + hydrogen atom, [H]	441
O-H	C=Cc1ccc2ccc([O])cc2n1 + hydrogen atom, [H]	367

C=Cc1ccc2ccc(O)nc2c1

bond	radicals formed	bond dissociation enthalpy (kJ/mol)
C-C	vinyl radical, [CH]=C + Oc1ccc2cc[c]cc2n1	487
C-H	C=Cc1[c]c2nc(O)ccc2cc1 + hydrogen atom, [H]	481
C-O	C=Cc1ccc2cc[c]nc2c1 + hydroxyl radical, [OH]	481
C-H	C=Cc1ccc2c[c]c(O)nc2c1 + hydrogen atom, [H]	480
C-H	C=Cc1ccc2[c]cc(O)nc2c1 + hydrogen atom, [H]	473
C-H	C=Cc1c[c]c2ccc(O)nc2c1 + hydrogen atom, [H]	472
C-H	C=Cc1[c]cc2ccc(O)nc2c1 + hydrogen atom, [H]	471
C-H	[CH]=Cc1ccc2ccc(O)nc2c1 + hydrogen atom, [H]	464
C-H	C=[C]c1ccc2ccc(O)nc2c1 + hydrogen atom, [H]	430
O-H	C=Cc1ccc2ccc([O])nc2c1 + hydrogen atom, [H]	407